Calculated positions (Å), relaxed positions (Å), forces (meV/Å, ±9) and work on the way back, half of force times distance (meV), distorted molecules. Atoms in the order of the SMILES, hydrogens last

**C#CCC(=O)CC(=O)F**

atom  x (Å)   y (Å)   z (Å)   x0 (Å)  y0 (Å)  z0 (Å)  Fx (meV/Å)  Fy (meV/Å)  Fz (meV/Å)  work (meV)
C1    -1.236  -0.324  -2.160  -1.322  -0.356  -2.131  -228        219         -3930       -51
C2    -1.264  -0.469  -0.982  -1.302  -0.480  -0.934  -726        557         3986        106
C3    -1.329  -0.469  0.523   -1.233  -0.626  0.516   6384        -16528      -8230       1633
C4    0.242   -0.813  1.137   0.187   -0.736  1.057   -6489       15321       -24018      1729
O5    0.382   -1.298  2.020   0.425   -1.393  2.040   4231        -13600      23419       971
C6    1.278   -0.016  0.332   1.292   0.003   0.327   116         2299        3920        13
C7    1.045   1.450   0.141   1.018   1.468   0.186   -5082       3210        3157        169
O8    0.076   2.091   0.656   0.132   2.103   0.643   4065        -2715       -2156       112
F9    1.920   2.146   -0.581  1.973   2.055   -0.558  106         -910        25          45
H10   -1.337  -0.232  -3.268  -1.360  -0.240  -3.187  337         -176        1844        72
H11   -1.571  0.220   0.965   -1.678  0.250   0.991   -4845       13265       7581        557
H12   -1.808  -1.437  0.915   -1.778  -1.505  0.854   101         1563        -788        -28
H13   2.186   -0.137  0.858   2.227   -0.130  0.870   1277        59          622         30
H14   1.447   -0.333  -0.565  1.416   -0.412  -0.674  754         -2564       -5435       386

Sum of the work: 5743 meV. Energy above the relaxed shape: 5010 meV

**N#C/C=C\[C@@H]1C[C@@H]1c1ccc(C#N)cc1**

atom  x (Å)   y (Å)   z (Å)   x0 (Å)  y0 (Å)  z0 (Å)  Fx (meV/Å)  Fy (meV/Å)  Fz (meV/Å)  work (meV)
N1    0.493   -5.065  -0.620  0.493   -5.065  -0.620  -273        -744        -13         0
C2    0.206   -4.186  0.079   0.206   -4.186  0.079   1885        -2590       -3186       0
C3    0.077   -3.039  0.709   -0.150  -3.098  0.933   -9208       -6925       7353        2073
C4    0.414   -1.886  0.812   0.414   -1.886  0.812   4379        8800        -1234       0
C5    1.438   -1.535  -0.172  1.438   -1.535  -0.172  767         1491        -275        0
C6    2.454   -0.472  0.187   2.454   -0.472  0.187   68          -42         -36         0
C7    1.400   -0.153  -0.818  1.400   -0.153  -0.818  37          -49         -105        0
C8    0.280   0.781   -0.520  0.280   0.781   -0.520  53          -21         9           0
C9    0.431   1.859   0.351   0.431   1.859   0.351   -28         -13         -17         0
C10   -0.629  2.718   0.610   -0.629  2.718   0.610   -23         -5          -12         0
C11   -1.860  2.502   -0.008  -1.860  2.502   -0.008  0           0           -10         0
C12   -2.961  3.381   0.259   -2.961  3.381   0.259   10          -6          5           0
N13   -3.851  4.090   0.477   -3.851  4.090   0.477   -2          4           -1          0
C14   -2.023  1.429   -0.889  -2.023  1.429   -0.889  7           39          26          0
C15   -0.958  0.581   -1.137  -0.958  0.581   -1.137  -17         -26         -11         0
H16   -0.901  -3.293  1.683   -0.901  -3.293  1.683   2514        430         -2590       0
H17   0.084   -1.106  1.487   0.084   -1.106  1.487   -215        -434        64          0
H18   1.776   -2.341  -0.807  1.776   -2.341  -0.807  -5          9           16          0
H19   3.467   -0.616  -0.156  3.467   -0.616  -0.156  22          46          -1          0
H20   2.360   -0.036  1.171   2.360   -0.036  1.171   13          -8          -10         0
H21   1.714   -0.157  -1.854  1.714   -0.157  -1.854  8           42          12          0
H22   1.387   2.036   0.823   1.387   2.036   0.823   23          -2          8           0
H23   -0.508  3.554   1.282   -0.508  3.554   1.282   0           9           12          0
H24   -2.979  1.269   -1.364  -2.979  1.269   -1.364  -22         -8          -10         0
H25   -1.084  -0.256  -1.812  -1.084  -0.256  -1.812  4           3           4           0

Sum of the work: 2073 meV. Energy above the relaxed shape: 2536 meV

**CC#C[C@@H]1NC(=O)[C@@H]1S**

atom  x (Å)   y (Å)   z (Å)   x0 (Å)  y0 (Å)  z0 (Å)  Fx (meV/Å)  Fy (meV/Å)  Fz (meV/Å)  work (meV)
C1    0.264   -2.084  2.277   0.382   -2.034  2.374   6392        4213        1023        532
C2    0.485   -1.244  1.129   0.471   -1.248  1.149   -587        -51         -604        -2
C3    0.623   -0.518  0.177   0.538   -0.602  0.131   -602        -246        -1392       68
C4    0.530   0.086   -1.178  0.605   0.184   -1.089  5088        3325        11844       881
N5    1.081   1.701   -0.919  0.966   1.595   -0.900  -15591      -8826       -16757      1205
C6    -0.333  2.058   -0.940  -0.264  2.107   -1.228  3815        4012        -4602       893
O7    -0.659  3.273   -1.061  -0.731  3.209   -1.179  -517        -4669       1485        80
C8    -0.603  0.549   -1.604  -0.764  0.710   -1.658  -4041       6999        2460        822
S9    -2.003  0.073   -1.043  -2.321  0.118   -1.024  -8187       -6339       -5564       1106
H10   -0.689  -2.113  2.576   -0.648  -2.083  2.722   -3334       99          1584        49
H11   0.702   -3.007  2.127   0.736   -3.050  2.205   723         -1970       -93         51
H12   1.178   -1.393  3.068   0.987   -1.587  3.160   -3161       -2427       -1426       472
H13   1.123   -0.329  -1.728  1.220   -0.314  -1.836  6525        -4496       -6500       634
H14   1.521   1.956   -0.325  1.706   1.999   -0.350  13259       6759        17097       1158
H15   -0.788  0.550   -2.536  -0.817  0.617   -2.741  -208        751         -7089       755
H16   -1.949  0.451   0.029   -2.065  0.379   0.263   426         2866        8536        871

Sum of the work: 9574 meV. Energy above the relaxed shape: 9174 meV

**CC(=O)O[C@@H](C#N)CN(C)C**

atom  x (Å)   y (Å)   z (Å)   x0 (Å)  y0 (Å)  z0 (Å)  Fx (meV/Å)  Fy (meV/Å)  Fz (meV/Å)  work (meV)
C1    2.081   -1.257  2.092   2.086   -1.284  2.108   507         -171        959         11
C2    1.144   -0.156  1.807   1.137   -0.184  1.754   212         21          -2314       60
O3    0.160   0.158   2.382   0.162   0.135   2.377   -824        296         1155        -7
O4    1.483   0.428   0.587   1.528   0.422   0.602   979         -894        1407        35
C5    0.592   1.354   0.091   0.603   1.358   0.056   332         390         -2465       46
C6    1.361   2.564   -0.343  1.361   2.535   -0.386  -1407       -2207       605         19
N7    1.919   3.462   -0.769  1.929   3.466   -0.766  974         1583        -623        7
C8    -0.135  0.701   -1.140  -0.123  0.722   -1.125  301         1288        419         18
N9    -0.896  -0.440  -0.723  -0.895  -0.428  -0.709  -633        434         631         7
C10   -1.207  -1.267  -1.868  -1.212  -1.262  -1.857  -1468       -414        660         6
C11   -2.142  -0.020  -0.023  -2.114  -0.040  -0.019  1458        -2060       -573        40
H12   1.871   -2.122  1.491   1.869   -2.138  1.469   -194        -114        -588        8
H13   3.108   -0.948  1.920   3.111   -0.977  1.921   11          -24         -21         0
H14   1.943   -1.582  3.117   1.945   -1.563  3.146   110         146         187         4
H15   -0.114  1.664   0.804   -0.094  1.664   0.836   -882        256         1045        8
H16   -0.736  1.513   -1.614  -0.738  1.495   -1.614  69          -419        71          4
H17   0.612   0.378   -1.863  0.634   0.400   -1.839  155         104         93          4
H18   -0.312  -1.588  -2.339  -0.294  -1.590  -2.341  779         -294        -423        8
H19   -1.774  -2.159  -1.518  -1.758  -2.141  -1.521  412         544         -297        9
H20   -1.837  -0.740  -2.600  -1.831  -0.738  -2.600  36          -30         -69         0
H21   -1.921  0.501   0.859   -1.879  0.511   0.889   438         775         1137        30
H22   -2.754  0.557   -0.650  -2.769  0.573   -0.656  -1049       901         -1017       18
H23   -2.645  -0.932  0.269   -2.658  -0.936  0.274   -312        -110        17          2

Sum of the work: 338 meV. Energy above the relaxed shape: 334 meV